**Conformers (computed, gas phase, atoms numbered as in the SMILES, hydrogens last, ±0.004 eV)**

C#CC[C@H](C=O)CF

conformer: shape | energy above the lowest (eV)
1: C2-C3-C4-C5 60°; C3-C4-C5-O6 -136°; C3-C4-C7-F8 -60° | 0.000
2: C2-C3-C4-C5 -173°; C3-C4-C5-O6 1°; C3-C4-C7-F8 -175° | 0.010
3: C2-C3-C4-C5 -63°; C3-C4-C5-O6 -158°; C3-C4-C7-F8 55° | 0.036
4: C2-C3-C4-C5 72°; C3-C4-C5-O6 18°; C3-C4-C7-F8 -169° | 0.048
5: C2-C3-C4-C5 -62°; C3-C4-C5-O6 -75°; C3-C4-C7-F8 -174° | 0.073

COCOC(=O)CC(C)(C)C

1: C1-O2-C3-O4 -70°; O2-C3-O4-C5 -87°; C3-O4-C5-O6 -6°; O4-C5-C7-C8 -102°; C5-C7-C8-C9 -67° | 0.000
2: C1-O2-C3-O4 79°; O2-C3-O4-C5 -99°; C3-O4-C5-O6 0°; O4-C5-C7-C8 -94°; C5-C7-C8-C9 63° | 0.014
3: C1-O2-C3-O4 70°; O2-C3-O4-C5 -174°; C3-O4-C5-O6 -3°; O4-C5-C7-C8 -99°; C5-C7-C8-C9 175° | 0.031
4: C1-O2-C3-O4 -69°; O2-C3-O4-C5 177°; C3-O4-C5-O6 3°; O4-C5-C7-C8 101°; C5-C7-C8-C9 -53° | 0.031
5: C1-O2-C3-O4 69°; O2-C3-O4-C5 91°; C3-O4-C5-O6 5°; O4-C5-C7-C8 -96°; C5-C7-C8-C9 -62° | 0.036

C=C[C@H](N/C=C/C(N)=O)C(=O)O

1: C1-C2-C3-N4 -130°; C2-C3-N4-C5 80°; C3-N4-C5-C6 -8°; C5-C6-C7-N8 -180°; C6-C7-N8-H20 -169° | 0.000
2: C1-C2-C3-N4 -118°; C2-C3-N4-C5 66°; C3-N4-C5-C6 178°; C5-C6-C7-N8 180°; C6-C7-N8-H20 170° | 0.073
3: C1-C2-C3-N4 -134°; C2-C3-N4-C5 71°; C3-N4-C5-C6 7°; C5-C6-C7-N8 179°; C6-C7-N8-H20 -17° | 0.099
4: C1-C2-C3-N4 121°; C2-C3-N4-C5 157°; C3-N4-C5-C6 16°; C5-C6-C7-N8 -180°; C6-C7-N8-H20 10° | 0.107
5: C1-C2-C3-N4 -14°; C2-C3-N4-C5 -60°; C3-N4-C5-C6 -14°; C5-C6-C7-N8 179°; C6-C7-N8-H20 -173° | 0.155

CO[C@]1(NC(=O)c2ccc(S(C)(=O)=O)c(N(C)C)c2)CCCCN1

1: C1-O2-C3-N4 70°; O2-C3-N4-C5 -93°; C3-N4-C5-O6 -2°; N4-C5-C7-C8 -154°; C9-C10-S11-C12 -116°; O2 on C3 axial; N4 on C3 equatorial | 0.000
2: C1-O2-C3-N4 73°; O2-C3-N4-C5 -146°; C3-N4-C5-O6 149°; N4-C5-C7-C8 147°; C9-C10-S11-C12 -120°; O2 on C3 axial; N4 on C3 equatorial | 0.075
3: C1-O2-C3-N4 -72°; O2-C3-N4-C5 157°; C3-N4-C5-O6 -6°; N4-C5-C7-C8 154°; C9-C10-S11-C12 -118°; hydrogen bond N24-H···O6 1.96 Å | 0.078
4: C1-O2-C3-N4 -173°; O2-C3-N4-C5 74°; C3-N4-C5-O6 9°; N4-C5-C7-C8 157°; C9-C10-S11-C12 -41°; O2 on C3 equatorial; N4 on C3 axial; hydrogen bond N24-H···O6 2.12 Å | 0.105
5: C1-O2-C3-N4 -47°; O2-C3-N4-C5 -68°; C3-N4-C5-O6 -7°; N4-C5-C7-C8 168°; C9-C10-S11-C12 118° | 0.148